## Computed conformers (gas phase, atoms numbered as in the SMILES, hydrogens last, machine-learned potential, ±0.1 kcal/mol)

### C=C[C@@H]1NC(=O)[C@H]1c1ccc([N+](=O)[O-])cc1

conformer	shape	energy above the lowest (kcal/mol)
1	C1-C2-C3-N4 -131°; C5-C7-C8-C9 -29°; C10-C11-N12-O13 -2°	0.00
2	C1-C2-C3-N4 -134°; C5-C7-C8-C9 4°; C10-C11-N12-O13 1°	0.16
3	C1-C2-C3-N4 -132°; C5-C7-C8-C9 -138°; C10-C11-N12-O13 1°	0.37

### C=CC[C@@H]1C(=O)N[C@@H]1COC

conformer	shape	energy above the lowest (kcal/mol)
1	C1-C2-C3-C4 -2°; C2-C3-C4-C5 178°; N7-C8-C9-O10 66°; C8-C9-O10-C11 180°	0.00
2	C1-C2-C3-C4 -121°; C2-C3-C4-C5 -72°; N7-C8-C9-O10 69°; C8-C9-O10-C11 -177°	0.33
3	C1-C2-C3-C4 116°; C2-C3-C4-C5 179°; N7-C8-C9-O10 67°; C8-C9-O10-C11 -178°	0.78
4	C1-C2-C3-C4 -122°; C2-C3-C4-C5 -71°; N7-C8-C9-O10 -177°; C8-C9-O10-C11 179°	0.84
5	C1-C2-C3-C4 -1°; C2-C3-C4-C5 178°; N7-C8-C9-O10 -42°; C8-C9-O10-C11 -177°	1.30

### C=CC[C@@H]1C(=O)N[C@H]1COC

conformer	shape	energy above the lowest (kcal/mol)
1	C1-C2-C3-C4 -114°; C2-C3-C4-C5 172°; N7-C8-C9-O10 -67°; C8-C9-O10-C11 179°	0.00
2	C1-C2-C3-C4 3°; C2-C3-C4-C5 175°; N7-C8-C9-O10 -65°; C8-C9-O10-C11 177°	0.52
3	C1-C2-C3-C4 -122°; C2-C3-C4-C5 -72°; N7-C8-C9-O10 -68°; C8-C9-O10-C11 178°	0.56
4	C1-C2-C3-C4 116°; C2-C3-C4-C5 170°; N7-C8-C9-O10 -68°; C8-C9-O10-C11 179°	0.58
5	C1-C2-C3-C4 124°; C2-C3-C4-C5 175°; N7-C8-C9-O10 177°; C8-C9-O10-C11 -178°	1.28

### C=CC[C@@H]1C(=O)N[C@@H]1N(C)C

conformer	shape	energy above the lowest (kcal/mol)
1	C1-C2-C3-C4 -123°; C2-C3-C4-C5 -68°; N7-C8-N9-C10 56°	0.00
2	C1-C2-C3-C4 -129°; C2-C3-C4-C5 -161°; N7-C8-N9-C10 177°	0.39
3	C1-C2-C3-C4 9°; C2-C3-C4-C5 -78°; N7-C8-N9-C10 175°	0.99
4	C1-C2-C3-C4 -110°; C2-C3-C4-C5 41°; N7-C8-N9-C10 177°	1.18

### C=CC[C@@H]1C(=O)N[C@H]1N(C)C

conformer	shape	energy above the lowest (kcal/mol)
1	C1-C2-C3-C4 115°; C2-C3-C4-C5 44°; N7-C8-N9-C10 45°	0.00
2	C1-C2-C3-C4 -117°; C2-C3-C4-C5 173°; N7-C8-N9-C10 -175°	0.13
3	C1-C2-C3-C4 -119°; C2-C3-C4-C5 168°; N7-C8-N9-C10 -81°	0.50
4	C1-C2-C3-C4 119°; C2-C3-C4-C5 47°; N7-C8-N9-C10 -66°	0.82
5	C1-C2-C3-C4 113°; C2-C3-C4-C5 172°; N7-C8-N9-C10 -65°	1.27

### C=CC[C@@H]1C(=O)N[C@@H]1SC

conformer	shape	energy above the lowest (kcal/mol)
1	C1-C2-C3-C4 -122°; C2-C3-C4-C5 -176°; N7-C8-S9-C10 160°	0.00
2	C1-C2-C3-C4 -123°; C2-C3-C4-C5 -73°; N7-C8-S9-C10 78°	0.59
3	C1-C2-C3-C4 -121°; C2-C3-C4-C5 -72°; N7-C8-S9-C10 169°	0.68
4	C1-C2-C3-C4 117°; C2-C3-C4-C5 179°; N7-C8-S9-C10 75°	0.74
5	C1-C2-C3-C4 107°; C2-C3-C4-C5 176°; N7-C8-S9-C10 156°	0.93